# Calculated bond lengths and angles (isolated molecules, atoms numbered as in the SMILES, hydrogens last)

## OB(O)[C@@H]1NCC[C@@H]2CC[C@H]21

bond: length (Å)
- O1-B2: 1.361
- B2-O3: 1.362
- B2-C4: 1.580
- C4-N5: 1.486
- N5-C6: 1.474
- C6-C7: 1.534
- C7-C8: 1.508
- C8-C9: 1.544
- C9-C10: 1.561
- C10-C11: 1.540
- C11-C4: 1.520
- C11-C8: 1.523

angle: value (degrees)
- O1-B2-O3: 120.1
- O1-B2-C4: 120.2
- O3-B2-C4: 119.6
- B2-C4-N5: 108.8
- B2-C4-C11: 110.8
- N5-C4-C11: 103.3
- C4-N5-C6: 116.0
- N5-C6-C7: 112.8
- C6-C7-C8: 104.6
- C7-C8-C9: 132.1
- C7-C8-C11: 111.2
- C9-C8-C11: 87.3
- C8-C9-C10: 86.3
- C9-C10-C11: 86.1

## OB(O)[C@@H]1NCC[C@H]2CC[C@@H]21

bond: length (Å)
- O1-B2: 1.360
- B2-O3: 1.362
- B2-C4: 1.587
- C4-N5: 1.491
- N5-C6: 1.474
- C6-C7: 1.541
- C7-C8: 1.508
- C8-C9: 1.543
- C9-C10: 1.560
- C10-C11: 1.545
- C11-C4: 1.516
- C11-C8: 1.526

angle: value (degrees)
- O1-B2-O3: 120.0
- O1-B2-C4: 118.9
- O3-B2-C4: 121.1
- B2-C4-N5: 108.0
- B2-C4-C11: 118.2
- N5-C4-C11: 107.7
- C4-N5-C6: 115.3
- N5-C6-C7: 116.7
- C6-C7-C8: 104.8
- C7-C8-C9: 131.5
- C7-C8-C11: 111.5
- C9-C8-C11: 87.5
- C8-C9-C10: 86.4
- C9-C10-C11: 86.2

## OB(O)[C@@H]1NCC[C@H]2CC[C@H]21

bond: length (Å)
- O1-B2: 1.360
- B2-O3: 1.361
- B2-C4: 1.583
- C4-N5: 1.475
- N5-C6: 1.463
- C6-C7: 1.527
- C7-C8: 1.519
- C8-C9: 1.547
- C9-C10: 1.547
- C10-C11: 1.545
- C11-C4: 1.530
- C11-C8: 1.553

angle: value (degrees)
- O1-B2-O3: 120.3
- O1-B2-C4: 119.4
- O3-B2-C4: 120.3
- B2-C4-N5: 109.1
- B2-C4-C11: 115.2
- N5-C4-C11: 113.9
- C4-N5-C6: 110.6
- N5-C6-C7: 112.8
- C6-C7-C8: 112.6
- C7-C8-C9: 121.6
- C7-C8-C11: 118.2
- C9-C8-C11: 88.1
- C8-C9-C10: 87.9
- C9-C10-C11: 88.3